Bond lengths and angles, computed (isolated molecules, atoms numbered as in the SMILES, hydrogens last)

ClCSSCc1ccco1:

| bond | length (Å) |
| --- | --- |
| Cl1-C2 | 1.779 |
| C2-S3 | 1.799 |
| S3-S4 | 2.025 |
| S4-C5 | 1.836 |
| C5-C6 | 1.473 |
| C6:C7 | 1.359 |
| C7:C8 | 1.432 |
| C8:C9 | 1.355 |
| C9:O10 | 1.360 |
| O10:C6 | 1.362 |
| C2-H11 | 1.087 |
| C2-H12 | 1.085 |
| C5-H13 | 1.086 |
| C5-H14 | 1.091 |
| C7-H15 | 1.075 |
| C8-H16 | 1.075 |
| C9-H17 | 1.074 |

| angle | value (degrees) |
| --- | --- |
| Cl1-C2-S3 | 114.0 |
| C2-S3-S4 | 103.0 |
| S3-S4-C5 | 102.1 |
| S4-C5-C6 | 113.3 |
| C5-C6-C7 | 132.4 |
| C5-C6-O10 | 117.2 |
| C7-C6-O10 | 110.2 |
| C6-C7-C8 | 106.3 |
| C7-C8-C9 | 105.9 |
| C8-C9-O10 | 110.7 |
| C9-O10-C6 | 106.9 |

FC(F)(F)CSSCCl:

| bond | length (Å) |
| --- | --- |
| F1-C2 | 1.333 |
| C2-F3 | 1.340 |
| C2-F4 | 1.335 |
| C2-C5 | 1.508 |
| C5-S6 | 1.810 |
| S6-S7 | 2.031 |
| S7-C8 | 1.794 |
| C8-Cl9 | 1.785 |
| C5-H10 | 1.086 |
| C5-H11 | 1.089 |
| C8-H12 | 1.087 |
| C8-H13 | 1.084 |

| angle | value (degrees) |
| --- | --- |
| F1-C2-F3 | 107.5 |
| F1-C2-F4 | 107.6 |
| F1-C2-C5 | 112.4 |
| F3-C2-F4 | 107.4 |
| F3-C2-C5 | 109.8 |
| F4-C2-C5 | 111.9 |
| C2-C5-S6 | 113.5 |
| C5-S6-S7 | 103.3 |
| S6-S7-C8 | 102.0 |
| S7-C8-Cl9 | 114.4 |